Calculated conformers (gas phase, atoms numbered as in the SMILES, hydrogens last, from a machine-learned potential, ±0.1 kcal/mol)

**CC[C@H]1N[C@H]1C(N)=O**

conformer: shape | ΔE (kcal/mol)
- 1: C1-C2-C3-N4 -155°; N4-C5-C6-N7 -6°; C5-C6-N7-H17 179° | 0.00
- 2: C1-C2-C3-N4 80°; N4-C5-C6-N7 -3°; C5-C6-N7-H17 -178° | 0.22
- 3: C1-C2-C3-N4 -157°; N4-C5-C6-N7 -167°; C5-C6-N7-H17 -4° | 1.25
- 4: C1-C2-C3-N4 77°; N4-C5-C6-N7 -167°; C5-C6-N7-H17 -177°; hydrogen bond N4-H···O8 2.30 Å | 1.55
- 5: C1-C2-C3-N4 -161°; N4-C5-C6-N7 -26°; C5-C6-N7-H17 -21° | 5.28

**CC[C@H]1N[C@H]1CC(=O)O**

- 1: C1-C2-C3-N4 -154°; N4-C5-C6-C7 -59°; C5-C6-C7-O8 -133°; C6-C7-O9-H20 -8°; hydrogen bond O9-H···N4 1.87 Å | 0.00
- 2: C1-C2-C3-N4 82°; N4-C5-C6-C7 -59°; C5-C6-C7-O8 -133°; C6-C7-O9-H20 -8°; hydrogen bond O9-H···N4 1.87 Å | 0.12
- 3: C1-C2-C3-N4 79°; N4-C5-C6-C7 -89°; C5-C6-C7-O8 -12°; C6-C7-O9-H20 179° | 0.37
- 4: C1-C2-C3-N4 81°; N4-C5-C6-C7 151°; C5-C6-C7-O8 1°; C6-C7-O9-H20 180° | 0.45
- 5: C1-C2-C3-N4 -159°; N4-C5-C6-C7 163°; C5-C6-C7-O8 5°; C6-C7-O9-H20 -179° | 0.49

**CC[C@H]1N[C@@H]1CC(=O)O**

- 1: C1-C2-C3-N4 78°; N4-C5-C6-C7 -38°; C5-C6-C7-O8 -143°; C6-C7-O9-H20 -10°; hydrogen bond O9-H···N4 1.76 Å | 0.00
- 2: C1-C2-C3-N4 77°; N4-C5-C6-C7 63°; C5-C6-C7-O8 132°; C6-C7-O9-H20 7°; hydrogen bond O9-H···N4 1.88 Å | 0.53
- 3: C1-C2-C3-N4 -161°; N4-C5-C6-C7 -158°; C5-C6-C7-O8 -4°; C6-C7-O9-H20 179° | 0.69
- 4: C1-C2-C3-N4 -161°; N4-C5-C6-C7 86°; C5-C6-C7-O8 16°; C6-C7-O9-H20 -178° | 1.00
- 5: C1-C2-C3-N4 78°; N4-C5-C6-C7 -157°; C5-C6-C7-O8 -2°; C6-C7-O9-H20 180° | 1.16

**CC[C@H]1N[C@H]1CC(C)=O**

- 1: C1-C2-C3-N4 82°; N4-C5-C6-C7 -79°; C5-C6-C7-C8 92° | 0.00
- 2: C1-C2-C3-N4 -155°; N4-C5-C6-C7 -78°; C5-C6-C7-C8 90° | 0.00
- 3: C1-C2-C3-N4 80°; N4-C5-C6-C7 -90°; C5-C6-C7-C8 165° | 0.10
- 4: C1-C2-C3-N4 81°; N4-C5-C6-C7 150°; C5-C6-C7-C8 -177° | 0.24
- 5: C1-C2-C3-N4 -158°; N4-C5-C6-C7 162°; C5-C6-C7-C8 -174° | 0.27

**CC[C@H]1N[C@H]1CN**

- 1: C1-C2-C3-N4 81°; N4-C5-C6-N7 -77°; C5-C6-N7-H18 63° | 0.00
- 2: C1-C2-C3-N4 -153°; N4-C5-C6-N7 -76°; C5-C6-N7-H18 63° | 0.03
- 3: C1-C2-C3-N4 77°; N4-C5-C6-N7 156°; C5-C6-N7-H18 65° | 2.40
- 4: C1-C2-C3-N4 -169°; N4-C5-C6-N7 163°; C5-C6-N7-H18 64° | 2.47
- 5: C1-C2-C3-N4 78°; N4-C5-C6-N7 -78°; C5-C6-N7-H18 54° | 2.57

**CC[C@H]1N[C@@H]1CN**

- 1: C1-C2-C3-N4 79°; N4-C5-C6-N7 -41°; C5-C6-N7-H18 -84° | 0.00
- 2: C1-C2-C3-N4 -157°; N4-C5-C6-N7 -42°; C5-C6-N7-H18 157° | 0.25
- 3: C1-C2-C3-N4 78°; N4-C5-C6-N7 76°; C5-C6-N7-H18 -53° | 0.93
- 4: C1-C2-C3-N4 -155°; N4-C5-C6-N7 -160°; C5-C6-N7-H18 52° | 1.08
- 5: C1-C2-C3-N4 80°; N4-C5-C6-N7 82°; C5-C6-N7-H18 -178° | 1.14